**Geometry and vibrations (calculated, gas phase, Å, at the energy minimum)**

**N[C@@H](B(O)O)[C@H]1CCCc2c[nH]cc2O[C@H]1[N+](=O)[O-], C10H16BN3O5**

Frequencies (harmonic, cm-1): 24, 41, 79, 80, 96, 105, 131, 172, 180, 210, 227, 239, 260, 300, 308, 319, 353, 372, 401, 424, 442, 451, 467, 521, 529, 555, 590, 631, 636, 657, 667, 674, 685, 736, 746, 785, 789, 831, 850, 861, 897, 906, 917, 931, 970, 1017, 1023, 1038, 1070, 1074, 1080, 1095, 1119, 1137, 1168, 1194, 1200, 1211, 1247, 1266, 1271, 1293, 1316, 1330, 1341, 1357, 1371, 1383, 1388, 1392, 1398, 1417, 1427, 1433, 1458, 1486, 1487, 1496, 1504, 1576, 1625, 1634, 1662, 2969, 3004, 3018, 3046, 3050, 3069, 3075, 3081, 3129, 3263, 3288, 3490, 3579, 3701, 3788, 3852
Zero-point energy: 744 kJ/mol
Entropy at 298.15 K (vibrations below 60 cm^-1 counted as 60): 555.3 J/(mol K)
Rotational constants (GHz): 0.518, 0.339, 0.303

35
N[C@@H](B(O)O)[C@H]1CCCc2c[nH]cc2O[C@H]1[N+](=O)[O-]
O -1.6339 -2.3764 -0.6381
C 1.4004 -0.8845 -0.4188
O -1.1351 -2.4941 1.6530
C -0.3853 1.7498 -1.8066
C -1.8284 3.1935 -0.2223
H 0.6287 2.1604 -1.8611
C -0.3310 0.2402 -2.1278
H 2.5764 -2.6236 1.0762
C 0.8379 -2.2484 0.0186
O 3.0888 0.0594 1.7130
C -1.6615 2.0293 1.6919
H -2.1627 3.9905 -0.8625
H 2.4889 -0.9805 -0.4206
H -2.5247 -2.4517 -0.2886
H 1.0490 -1.3651 -2.4602
C -1.0241 2.1110 -0.4990
H 1.0163 -2.9184 -0.8332
C 1.0086 -0.4617 -1.8490
H 1.8023 0.1909 -2.2243
O 1.2892 0.1203 2.9221
H -2.7993 3.7970 1.5504
N 1.8766 0.1048 1.8629
H -1.8292 1.7776 2.7222
N -2.2071 3.1327 1.0920
C -0.9334 1.3930 0.7218
B -0.7177 -2.3214 0.3708
H -0.4017 -2.3429 2.2594
N 1.5757 -2.6725 1.2243
H -1.1530 -0.2818 -1.6437
H -0.9465 2.2554 -2.5934
H 1.3813 1.1963 0.1839
O -0.2767 0.1961 0.8725
C 1.0663 0.2232 0.5634
H 1.3594 -3.6340 1.4519
H -0.4947 0.1355 -3.2014

**N[C@@H](B(O)O)c1ccoc1Cl, C5H7BClNO3**

Frequencies (harmonic, cm-1): 19, 66, 84, 145, 197, 221, 233, 303, 332, 389, 444, 498, 536, 558, 614, 623, 687, 746, 756, 764, 816, 868, 905, 940, 1012, 1026, 1068, 1078, 1086, 1142, 1179, 1216, 1268, 1299, 1347, 1399, 1417, 1470, 1541, 1645, 1657, 3024, 3260, 3296, 3489, 3575, 3736, 3859
Zero-point energy: 346 kJ/mol
Entropy at 298.15 K (vibrations below 60 cm^-1 counted as 60): 430.4 J/(mol K)
Rotational constants (GHz): 1.366, 0.672, 0.575

18
N[C@@H](B(O)O)c1ccoc1Cl
C 1.8400 0.2929 -0.8332
O -0.2790 -2.5994 0.6157
C 0.1043 -0.1060 1.0093
H -0.8218 0.8168 2.5978
N -0.7040 0.9816 1.6055
H -0.2185 1.8653 1.5161
O -2.1818 -1.2185 0.8651
O 1.9058 0.7362 -2.1095
C -0.2185 0.8483 -1.4228
H 0.9896 -0.3587 1.6004
H 0.5021 1.4587 -3.4466
H -0.9432 -3.2775 0.4760
C 0.6288 1.0758 -2.4519
C 0.5761 0.3267 -0.3416
B -0.8336 -1.3797 0.8296
H -1.2792 1.0280 -1.4126
Cl 3.3003 -0.2051 -0.1318
H -2.3674 -0.2853 1.0347